Acidities of CN(C)N1CCOC(CO)C1, calculated (gas phase, 298.15 K, from a machine-learned potential, ±2 kJ/mol):

ion formed	atom	deprotonation enthalpy (kJ/mol)
CN(C)N1CCOC(C[O-])C1	O	1565.9